**Computed bond strengths (isolated molecules, 298.15 K, from a machine-learned potential, ±0.5 kcal/mol)**

**CCNC(=O)NCS**

bond	radicals formed	bond dissociation enthalpy (kcal/mol)
N-H	CC[N]C(=O)NCS + hydrogen atom, [H]	103.1
C-H	[CH2]CNC(=O)NCS + hydrogen atom, [H]	102.3
N-H	CCNC(=O)[N]CS + hydrogen atom, [H]	101.4
C-N	CC[NH] + O=[C]NCS	95.9
C-H	C[CH]NC(=O)NCS + hydrogen atom, [H]	95.3
C-N	CCN[C]=O + [NH]CS	94.6
C-H	CCNC(=O)N[CH]S + hydrogen atom, [H]	92.9
C-N	ethyl radical, [CH2]C + [NH]C(=O)NCS	91.5
S-H	CCNC(=O)NC[S] + hydrogen atom, [H]	88.6
C-N	CCNC([NH])=O + [CH2]S	85.7
C-C	methyl radical, [CH3] + [CH2]NC(=O)NCS	84.1
C-S	[CH2]NC(=O)NCC + sulfanyl radical, [SH]	70.0

**O=C(O)CCC(O)CF**

bond	radicals formed	bond dissociation enthalpy (kcal/mol)
C-F	[CH2]C(O)CCC(=O)O + fluorine atom, [F]	114.0
O-H	[O]C(=O)CCC(O)CF + hydrogen atom, [H]	110.2
C-O	O=[C]CCC(O)CF + hydroxyl radical, [OH]	109.8
O-H	[O]C(CF)CCC(=O)O + hydrogen atom, [H]	107.9
C-H	O=C(O)CCC(O)[CH]F + hydrogen atom, [H]	101.3
C-H	O=C(O)C[CH]C(O)CF + hydrogen atom, [H]	100.4
C-O	O=C(O)CC[CH]CF + hydroxyl radical, [OH]	97.8
C-H	O=C(O)[CH]CC(O)CF + hydrogen atom, [H]	94.2
C-C	O=[C]O + [CH2]CC(O)CF	94.1
C-H	O=C(O)CC[C](O)CF + hydrogen atom, [H]	93.4
C-C	[CH2]CC(=O)O + O[CH]CF	87.9
C-C	[CH2]C(=O)O + [CH2]C(O)CF	87.8
C-C	O=C(O)CC[CH]O + [CH2]F	87.3